Relaxed molecules: calculated positions (Å); atoms in the order of the SMILES, hydrogens last

CC(=O)N/C=C/OCC(F)(F)F

atom,x (Å),y (Å),z (Å)
C1,-1.109,-3.389,1.939
C2,-0.302,-2.198,1.492
O3,0.827,-1.983,1.890
N4,-0.922,-1.380,0.587
C5,-0.276,-0.255,0.060
C6,-0.857,0.544,-0.837
O7,-0.307,1.658,-1.396
C8,0.988,1.970,-0.962
C9,1.413,3.229,-1.679
F10,2.648,3.560,-1.288
F11,0.608,4.254,-1.406
F12,1.432,3.068,-3.001
H13,-2.163,-3.310,1.683
H14,-0.697,-4.281,1.470
H15,-1.002,-3.496,3.015
H16,-1.856,-1.598,0.294
H17,0.715,-0.115,0.457
H18,-1.853,0.377,-1.218
H19,1.018,2.163,0.113
H20,1.699,1.178,-1.210

Bonds of each atom but hydrogen, with their lengths:
C1: C2 1.506, H13 1.088, H14 1.089, H15 1.087
C2: C1 1.506, O3 1.216, N4 1.368
O3: C2 1.216
N4: C2 1.368, C5 1.400, H16 1.003
C5: N4 1.400, C6 1.334, H17 1.077
C6: C5 1.334, O7 1.362, H18 1.079
O7: C6 1.362, C8 1.401
C8: O7 1.401, C9 1.510, H19 1.093, H20 1.093
C9: C8 1.510, F10 1.337, F11 1.332, F12 1.332
F10: C9 1.337
F11: C9 1.332
F12: C9 1.332

Double bonds: C2=O3, C5=C6

Angles: C1–C2–O3 123°, C1–C2–N4 115°, O3–C2–N4 122°, C2–N4–C5 121°, N4–C5–C6 122°, C5–C6–O7 126°, C6–O7–C8 115°, O7–C8–C9 107°, C8–C9–F10 109°, C8–C9–F11 112°, C8–C9–F12 112°, F10–C9–F11 108°, F10–C9–F12 108°, F11–C9–F12 108°

OCC/C=C/[C@H]1C[C@H]1[SiH3]

atom,x (Å),y (Å),z (Å)
O1,-1.264,-1.849,-1.662
C2,-0.480,-1.200,-2.644
C3,0.916,-0.857,-2.138
C4,0.874,0.150,-1.033
C5,1.209,-0.107,0.233
C6,1.154,0.863,1.353
C7,0.249,2.048,1.333
C8,-0.048,0.904,2.286
Si9,-1.531,-0.169,2.012
H10,-1.308,-1.275,-0.892
H11,-0.414,-1.894,-3.479
H12,-0.978,-0.293,-3.002
H13,1.496,-0.463,-2.977
H14,1.402,-1.772,-1.795
H15,0.523,1.145,-1.294
H16,1.571,-1.101,0.482
H17,2.101,1.006,1.860
H18,-0.410,2.165,0.485
H19,0.610,2.973,1.754
H20,0.198,1.099,3.323
H21,-2.023,-0.012,0.626
H22,-2.615,0.237,2.930
H23,-1.230,-1.598,2.241

Bonds of each atom but hydrogen, with their lengths:
O1: C2 1.414, H10 0.961
C2: O1 1.414, C3 1.524, H11 1.088, H12 1.095
C3: C2 1.524, C4 1.496, H13 1.093, H14 1.091
C4: C3 1.496, C5 1.335, H15 1.087
C5: C4 1.335, C6 1.483, H16 1.087
C6: C5 1.483, C7 1.491, C8 1.522, H17 1.084
C7: C6 1.491, C8 1.518, H18 1.080, H19 1.079
C8: C6 1.522, C7 1.518, Si9 1.851, H20 1.083
Si9: C8 1.851, H21 1.479, H22 1.477, H23 1.478

Double bond: C4=C5

Angles: O1–C2–C3 112°, C2–C3–C4 112°, C3–C4–C5 124°, C4–C5–C6 126°, C5–C6–C7 122°, C5–C6–C8 121°, C7–C6–C8 60°, C6–C7–C8 61°, C6–C8–C7 59°, C6–C8–Si9 122°, C7–C8–Si9 120°